# Electron affinities of radicals, computed (gas phase, 298.15 K, machine-learned potential, ±1.8 kJ/mol)

radical	anion	electron affinity (kJ/mol)
[O]B(O)PCCF	[O-]B(O)PCCF	300.8
[CH2]C(=O)COCCl	[CH2-]C(=O)COCCl	224.5
CC(=O)[CH]OCCl	CC(=O)[CH-]OCCl	189.3
[NH]NC1COC1	[NH-]NC1COC1	30.6
N[N]C1COC1	N[N-]C1COC1	42.8